Geometry of CN(CC(F)(F)F)C(=O)Cc1ccncc1, C10H11F3N2O, computed (isolated molecules, Å, at the energy minimum)

Rotational constants (GHz): 0.901, 0.340, 0.304

27
CN(CC(F)(F)F)C(=O)Cc1ccncc1
H 0.5753 1.9662 -2.8890
H -1.3561 0.8155 -2.4022
F 1.5783 3.8626 -1.4322
H -1.2886 -0.7248 -1.5551
C -1.3449 -2.0754 1.1599
H 0.0380 -2.2615 -1.0694
H -0.0956 0.4123 3.7278
C 0.3289 -0.5331 1.8486
C -2.0348 -1.7708 2.3272
C -0.1309 -1.4469 0.9043
H -1.7542 -2.7940 0.4620
C 1.3027 -0.5092 -0.9362
C -0.9861 0.3156 -1.5089
F -0.3387 3.1316 -0.7681
C 0.9406 2.7821 -0.9744
F 1.4576 2.4699 0.2129
C -0.4366 -0.2955 2.9835
N 0.4637 0.4239 -1.4871
C 1.0586 1.6451 -1.9671
H 1.4976 -2.4094 -0.0972
H 2.1164 1.4713 -2.1423
H -2.9814 -2.2504 2.5403
N -1.6039 -0.8941 3.2363
C 0.6659 -1.7507 -0.3394
H 1.2646 -0.0085 1.7061
O 2.5105 -0.3492 -0.9043
H -1.4467 0.7772 -0.6361